**Heats of reaction, computed (isolated molecules, 298.15 K, ±0.03 eV)**

reaction: type | heat of reaction (eV) | ΔG (eV)
CC(=O)c1cc(Cl)ccn1 + NO (hydroxylamine) = CC(=NO)c1cc(Cl)ccn1 + O (water): oxime formation | -0.490 | -0.426
CC(=O)c1cc(Cl)ccn1 + C (methane) = CC (ethane) + O=Cc1cc(Cl)ccn1: exchange of groups with methane | 0.438 | 0.409
CC(=O)c1cc(Cl)ccn1 + [H][H] (hydrogen) = CC(O)c1cc(Cl)ccn1: hydrogenation of the C=O bond | -0.633 | -0.236
CC(=O)c1cc(Cl)ccn1 + ClCl (chlorine) = O=C(CCl)c1cc(Cl)ccn1 + Cl (hydrogen chloride): chlorination of a saturated carbon | -1.044 | -1.012
CC(=O)c1cc(N(C)C)ccn1 + CN (methylamine) = CN=C(C)c1cc(N(C)C)ccn1 + O (water): imine formation with methylamine | -0.024 | 0.022
CC(=O)c1cc(N(C)C)ccn1 + O[N+](=O)[O-] (nitric acid) = CC(=O)c1cc(N(C)C)cc([N+](=O)[O-])n1 + O (water): nitration of the aromatic ring with nitric acid | -1.300 | -1.250
CC(=O)c1cc(N(C)C)ccn1 + ClCl (chlorine) = CC(=O)c1cc(N(C)CCl)ccn1 + Cl (hydrogen chloride): chlorination of a saturated carbon | -1.383 | -1.340
CC(=O)c1cc(N(C)C)ccn1 + ClCl (chlorine) = CC(=O)c1nccc(N(C)C)c1Cl + Cl (hydrogen chloride): chlorination of the aromatic ring | -0.830 | -0.779
CC(=O)c1cc(N)ccn1 + [H][H] (hydrogen) = CC(O)c1cc(N)ccn1: hydrogenation of the C=O bond | -0.614 | -0.214
CC(=O)c1cc(N)ccn1 + CN (methylamine) = CN=C(C)c1cc(N)ccn1 + O (water): imine formation with methylamine | -0.032 | 0.012
CC(=O)c1cc(N)ccn1 + O (water) = CC(O)(O)c1cc(N)ccn1: hydration of the carbonyl group | -0.210 | 0.313
CC(=O)c1cc(N)ccn1 + C#N (hydrogen cyanide) = CC(O)(C#N)c1cc(N)ccn1: addition of hydrogen cyanide to the carbonyl group | -0.467 | 0.046
CC(=O)c1cc(S(C)(=O)=O)ccn1 + CO (methanol) = COC(C)(O)c1cc(S(C)(=O)=O)ccn1: addition of methanol to the carbonyl group | -0.413 | 0.178
CC(=O)c1cc(S(C)(=O)=O)ccn1 + ClCl (chlorine) = CC(=O)c1cc(S(C)(=O)=O)c(Cl)cn1 + Cl (hydrogen chloride): chlorination of the aromatic ring | -1.079 | -1.048
CC(=O)c1cc(S(C)(=O)=O)ccn1 + ClCl (chlorine) = CC(=O)c1cc(S(=O)(=O)CCl)ccn1 + Cl (hydrogen chloride): chlorination of a saturated carbon | -0.989 | -0.958
CC(=O)c1cc(S(C)(=O)=O)ccn1 + O[N+](=O)[O-] (nitric acid) = CC(=O)c1cc(S(C)(=O)=O)c([N+](=O)[O-])cn1 + O (water): nitration of the aromatic ring with nitric acid | -0.890 | -0.821